**Geometry (calculated, gas phase, Å, at the energy minimum)**

**C(=N/[C@H]1CCC[C@H]2SC[C@H]21)/c1cccc2ccc3c(c12)CCNC3, C21H24N2S**

48
C(=N/[C@H]1CCC[C@H]2SC[C@H]21)/c1cccc2ccc3c(c12)CCNC3 C21H24N2S
N 1.99 0.48 -0.78
H 1.17 2.85 3.91
C 1.32 0.22 -1.83
C 1.22 2.42 0.44
C -0.15 0.38 -2.02
H -0.20 -4.86 1.19
H 1.41 -4.21 -0.33
S 1.84 4.59 1.23
H 3.39 2.81 0.58
C -2.51 0.00 -1.53
C -1.16 -0.45 -1.43
H -2.23 -3.60 1.56
H -4.56 -0.36 -0.96
N -0.31 -3.93 0.81
C -1.85 1.89 -2.89
C 0.40 -3.81 -0.45
C -3.54 -0.73 -0.89
C 1.56 2.42 2.98
H 1.90 -0.04 -2.72
C -1.72 -3.66 0.60
H 3.05 0.61 1.63
H -2.22 -4.45 0.01
H -4.04 -2.40 0.32
H 0.46 2.74 -0.28
H 1.94 -0.75 1.65
C 2.48 3.25 0.16
C -3.25 -1.86 -0.19
C -0.90 -1.70 -0.77
C 1.29 0.90 0.43
H 0.25 0.53 0.45
H -2.10 2.77 -3.46
C -2.83 1.17 -2.27
H -3.87 1.47 -2.33
H -0.15 3.29 1.97
C 0.47 -2.34 -0.81
H 2.64 2.62 2.97
H 2.65 3.53 -0.87
H 0.90 -2.23 -1.81
H 0.29 0.66 2.95
H 0.27 2.10 -3.20
C -1.93 -2.36 -0.13
C 1.36 0.90 2.93
H 1.81 0.44 3.81
H 1.15 -1.85 -0.12
H -0.09 -4.37 -1.26
C 0.91 3.10 1.79
C -0.51 1.49 -2.75
C 1.99 0.34 1.66

Rotational constants (GHz): 0.341, 0.166, 0.139

**C(=N/[C@H]1CCC[C@H]2SC[C@@H]21)/c1cccc2ccc3c(c12)CCNC3, C21H24N2S**

48
C(=N/[C@H]1CCC[C@H]2SC[C@@H]21)/c1cccc2ccc3c(c12)CCNC3 C21H24N2S
C 1.21 1.23 1.26
C -0.23 0.97 3.65
H -2.64 2.10 -3.64
C -2.32 0.51 -2.25
C 1.78 1.53 -0.09
C 0.84 -0.08 1.70
H -0.49 1.04 -3.19
C 2.76 -2.69 -0.40
H 1.56 -4.43 1.39
H 3.41 -3.01 0.43
C -2.98 1.81 -2.65
H 3.37 -2.68 -1.30
H -0.75 3.57 -0.59
C -2.52 2.82 -1.58
C -0.34 1.52 -1.12
H -2.88 3.82 -1.84
C -0.81 0.61 -2.24
C 0.21 2.21 3.25
H -0.69 1.13 -0.16
H -0.66 -1.41 -1.37
H 0.26 -1.26 -2.91
C -0.99 2.88 -1.40
H -0.54 -3.52 2.88
C 0.07 -0.18 2.88
C 0.98 -3.80 0.71
H 1.20 3.31 1.68
H 3.05 -0.63 0.15
H -0.00 3.09 3.84
H 2.86 1.69 -0.17
N 1.71 -3.68 -0.54
C -0.43 -1.44 3.30
H -2.68 0.22 -1.26
C 2.22 -1.29 -0.12
H -2.98 2.55 -0.63
H -0.53 3.28 -2.31
H 0.04 -4.33 0.53
H -4.06 1.74 -2.66
H 1.07 -3.38 -1.27
H -0.81 0.86 4.55
C 1.20 -1.29 1.00
S -2.21 -1.05 -3.23
N 1.11 1.69 -1.16
C -0.60 -0.91 -2.34
H -1.03 -1.50 4.20
H 1.80 -0.88 -1.03
C -0.15 -2.56 2.57
C 0.67 -2.49 1.42
C 0.91 2.33 2.04

Rotational constants (GHz): 0.283, 0.205, 0.153

**C(=N/[C@H]1CCC[C@@H]2SC[C@@H]12)/c1cccc2ccc3c(c12)CCNC3, C21H24N2S**

48
C(=N/[C@H]1CCC[C@@H]2SC[C@@H]12)/c1cccc2ccc3c(c12)CCNC3 C21H24N2S
C 0.64 0.63 2.73
C 0.04 -1.64 -1.07
C -1.48 0.24 -1.96
H -2.62 1.61 -3.17
C -1.83 0.88 -3.30
H 2.69 -3.13 -2.65
H -0.42 3.59 4.21
H 1.48 -1.30 3.55
H -0.97 -2.93 1.93
C 0.57 -0.52 -3.16
C -1.61 -0.76 0.73
C 0.19 2.28 1.01
H -0.31 -1.18 3.55
C 1.09 -2.57 -1.32
H -0.28 2.48 0.04
H -0.26 4.23 1.78
H -2.67 -1.03 0.76
H 0.76 -4.62 1.38
H 2.27 -1.30 -4.24
H 1.25 2.51 0.90
H 1.17 3.19 3.55
C 1.65 -1.41 -3.36
C 0.63 -0.63 3.61
H 0.71 0.21 0.61
H -1.51 3.04 2.08
N -1.31 0.35 1.28
C -0.43 3.20 2.07
C 0.08 0.77 1.32
C 0.58 -3.79 0.70
H 2.13 -4.33 -0.66
H 0.04 0.02 -5.15
H -1.35 1.03 -1.22
C 1.89 -2.43 -2.48
C -0.67 -1.77 0.17
N -0.68 1.52 -3.92
C 1.33 -3.64 -0.43
H -1.18 1.26 3.70
C -0.11 1.49 3.74
S 0.60 0.47 5.11
C -0.41 -2.84 1.00
C 0.10 2.95 3.49
H 1.67 0.99 2.71
H -2.19 0.12 -4.00
H 1.27 1.04 -4.45
C 0.33 0.53 -4.23
C -0.25 -0.63 -2.06
H -2.33 -0.36 -1.61
H -0.29 2.20 -3.28

Rotational constants (GHz): 0.357, 0.162, 0.126